## Bond dissociation enthalpy by substituent (calculated, isolated molecules, 298.15 K, machine-learned potential, ±0.03 eV)

substituent: molecule | product | bond dissociation enthalpy (eV)
ethyl: CCCNC(=O)NCc1ccccc1 | CCCNC([NH])=O + [CH2]c1ccccc1 | 3.389
vinyl: C=CCNC(=O)NCc1ccccc1 | C=CCNC([NH])=O + [CH2]c1ccccc1 | 3.413
formyl: O=CCNC(=O)NCc1ccccc1 | [NH]C(=O)NCC=O + [CH2]c1ccccc1 | 3.442
hydroxymethyl: O=C(NCCO)NCc1ccccc1 | [NH]C(=O)NCCO + [CH2]c1ccccc1 | 3.442
methoxy: COCNC(=O)NCc1ccccc1 | COCNC([NH])=O + [CH2]c1ccccc1 | 3.449
trifluoromethyl: O=C(NCc1ccccc1)NCC(F)(F)F | [NH]C(=O)NCC(F)(F)F + [CH2]c1ccccc1 | 3.455
hydroxy: O=C(NCO)NCc1ccccc1 | [NH]C(=O)NCO + [CH2]c1ccccc1 | 3.471
bromo: O=C(NCBr)NCc1ccccc1 | [NH]C(=O)NCBr + [CH2]c1ccccc1 | 3.477

formyl: CS(=O)(=O)COC(=O)CC=O | CS(=O)(=O)CO[C]=O + [CH2]C=O | 3.764
chloro: CS(=O)(=O)COC(=O)CCl | CS(=O)(=O)CO[C]=O + [CH2]Cl | 3.845
nitro: CS(=O)(=O)COC(=O)C[N+](=O)[O-] | CS(=O)(=O)CO[C]=O + [CH2][N+](=O)[O-] | 3.862
fluoro: CS(=O)(=O)COC(=O)CF | CS(=O)(=O)CO[C]=O + [CH2]F | 3.980
methyl: CCC(=O)OCS(C)(=O)=O | [CH2]C + CS(=O)(=O)CO[C]=O | 4.133
ethyl: CCCC(=O)OCS(C)(=O)=O | [CH2]CC + CS(=O)(=O)CO[C]=O | 4.149
sulfooxy: CS(=O)(=O)COC(=O)COS(=O)(=O)O | CS(=O)(=O)CO[C]=O + [CH2]OS(=O)(=O)O | 4.239
hydroxymethyl: CS(=O)(=O)COC(=O)CCO | CS(=O)(=O)CO[C]=O + [CH2]CO | 4.294

acetyl: CC(=O)CCC(=O)C(=O)CC(C)=O | CC(=O)C[CH]C(=O)C(=O)CC(C)=O + [H] | 3.931
H: CC(=O)CCC(=O)C(C)=O | CC(=O)C[CH]C(=O)C(C)=O + [H] | 4.012
trimethylsilyl: CC(=O)CCC(=O)C(=O)C[Si](C)(C)C | CC(=O)C[CH]C(=O)C(=O)C[Si](C)(C)C + [H] | 4.026
methyl: CCC(=O)C(=O)CCC(C)=O | CCC(=O)C(=O)[CH]CC(C)=O + [H] | 4.028
4-pyridyl: CC(=O)CCC(=O)C(=O)Cc1ccncc1 | CC(=O)C[CH]C(=O)C(=O)Cc1ccncc1 + [H] | 4.028
fluoro: CC(=O)CCC(=O)C(=O)CF | CC(=O)C[CH]C(=O)C(=O)CF + [H] | 4.034
hydroxymethyl: CC(=O)CCC(=O)C(=O)CCO | CC(=O)C[CH]C(=O)C(=O)CCO + [H] | 4.043